Conformers, computed (isolated molecules, atoms numbered as in the SMILES, hydrogens last, ±0.1 kcal/mol)

**FC(F)(F)c1csc(S)n1**

{"conformer": "1", "shape": "F1-C2-C5-C6 0°; S7-C8-S9-H12 -179°", "energy_above_the_lowest_kcal_per_mol": 0.00}
{"conformer": "2", "shape": "F1-C2-C5-C6 0°; S7-C8-S9-H12 1°", "energy_above_the_lowest_kcal_per_mol": 0.51}

**C[S@](=O)C1=C[C@H]1C=O**

{"conformer": "1", "shape": "C1-S2-C4-C5 129°; C5-C6-C7-O8 -152°", "energy_above_the_lowest_kcal_per_mol": 0.00}
{"conformer": "2", "shape": "C1-S2-C4-C5 -123°; C5-C6-C7-O8 32°", "energy_above_the_lowest_kcal_per_mol": 0.54}
{"conformer": "3", "shape": "C1-S2-C4-C5 -29°; C5-C6-C7-O8 -147°", "energy_above_the_lowest_kcal_per_mol": 1.37}

**(2-oxopropyl)cyclopropane (CC(=O)CC1CC1)**

{"conformer": "1", "shape": "C1-C2-C4-C5 174°; C2-C4-C5-C6 -159°", "energy_above_the_lowest_kcal_per_mol": 0.00}
{"conformer": "2", "shape": "C1-C2-C4-C5 -55°; C2-C4-C5-C6 -74°", "energy_above_the_lowest_kcal_per_mol": 0.22}
{"conformer": "3", "shape": "C1-C2-C4-C5 -101°; C2-C4-C5-C6 24°", "energy_above_the_lowest_kcal_per_mol": 1.27}

**N[C@H](O)C(=O)OCC(F)(F)F**

{"conformer": "1", "shape": "H12-N1-C2-O3 -63°; N1-C2-O3-H15 -82°; N1-C2-C4-O5 86°; C2-C4-O6-C7 176°; C4-O6-C7-C8 177°", "energy_above_the_lowest_kcal_per_mol": 0.00}
{"conformer": "2", "shape": "H12-N1-C2-O3 -62°; N1-C2-O3-H15 -86°; N1-C2-C4-O5 94°; C2-C4-O6-C7 175°; C4-O6-C7-C8 -99°; hydrogen bond O3-H···O5 2.22 Å", "energy_above_the_lowest_kcal_per_mol": 0.13}
{"conformer": "3", "shape": "H12-N1-C2-O3 -52°; N1-C2-O3-H15 170°; N1-C2-C4-O5 19°; C2-C4-O6-C7 -174°; C4-O6-C7-C8 177°", "energy_above_the_lowest_kcal_per_mol": 1.37}
{"conformer": "4", "shape": "H12-N1-C2-O3 -174°; N1-C2-O3-H15 -80°; N1-C2-C4-O5 107°; C2-C4-O6-C7 179°; C4-O6-C7-C8 104°", "energy_above_the_lowest_kcal_per_mol": 1.75}
{"conformer": "5", "shape": "H12-N1-C2-O3 167°; N1-C2-O3-H15 -48°; N1-C2-C4-O5 -53°; C2-C4-O6-C7 -179°; C4-O6-C7-C8 104°", "energy_above_the_lowest_kcal_per_mol": 2.48}